## Enthalpies of isomers (calculated, isolated molecules, 298.15 K)

### C7H7FO3 (±0.9 kJ/mol)

| isomer | enthalpy above the lowest of these (kJ/mol) |
| --- | --- |
| C=C/C=C(/CC(=O)O)C(=O)F | 7 |
| C=C/C=C(\CC(=O)O)C(=O)F | 0 |

### C7H12BrNO2 (±0.9 kJ/mol)

| isomer | enthalpy above the lowest of these (kJ/mol) |
| --- | --- |
| CO/C(CCC(C)=O)=N\CBr | 15 |
| CO/C(CCC(C)=O)=N/CBr | 0 |

### C11H9N5O2S (±3 kJ/mol)

| isomer | enthalpy above the lowest of these (kJ/mol) |
| --- | --- |
| c1cc(COc2scnc2Cc2cnco2)nnn1 | 152 |
| O=S(=O)(Nc1ccc2ccccc2c1)c1nnn[nH]1 | 0 |